Calculated proton affinities (isolated molecules, 298.15 K, machine-learned potential, ±0.6 kcal/mol):

**CCNC(=O)c1cccc(Br)c1**

ion formed,atom,proton affinity (kcal/mol)
CCNC(=[OH+])c1cccc(Br)c1,O,215.8

**CCNC(=O)c1cccc(C(C)C)c1**

ion formed,atom,proton affinity (kcal/mol)
CCNC(=[OH+])c1cccc(C(C)C)c1,O,221.1